Interaction energies (calculated, gas phase, molecules kept rigid in the shapes that they have in contact, zero with the same shapes far apart, from a machine-learned potential, ±0.004 eV)

CC(N)=C=O and CCl (chloromethane), H···Cl

{"distance_angstrom": 2.26, "interaction_energy_ev": -0.062}
{"distance_angstrom": 2.46, "interaction_energy_ev": -0.147}
{"distance_angstrom": 2.66, "interaction_energy_ev": -0.165}
{"distance_angstrom": 2.86, "interaction_energy_ev": -0.155}
{"distance_angstrom": 3.06, "interaction_energy_ev": -0.135}
{"distance_angstrom": 3.36, "interaction_energy_ev": -0.103}
{"distance_angstrom": 3.66, "interaction_energy_ev": -0.077}
{"distance_angstrom": 4.16, "interaction_energy_ev": -0.047}
{"distance_angstrom": 4.66, "interaction_energy_ev": -0.030}
{"distance_angstrom": 5.66, "interaction_energy_ev": -0.014}
{"distance_angstrom": 6.66, "interaction_energy_ev": -0.007}
{"distance_angstrom": 8.66, "interaction_energy_ev": -0.003}

CO/C=C/CBr and ClC(Cl)Cl (chloroform), Br···H

{"distance_angstrom": 2.32, "interaction_energy_ev": -0.124}
{"distance_angstrom": 2.52, "interaction_energy_ev": -0.201}
{"distance_angstrom": 2.72, "interaction_energy_ev": -0.218}
{"distance_angstrom": 2.92, "interaction_energy_ev": -0.207}
{"distance_angstrom": 3.12, "interaction_energy_ev": -0.185}
{"distance_angstrom": 3.42, "interaction_energy_ev": -0.147}
{"distance_angstrom": 3.72, "interaction_energy_ev": -0.113}
{"distance_angstrom": 4.22, "interaction_energy_ev": -0.071}
{"distance_angstrom": 4.72, "interaction_energy_ev": -0.045}
{"distance_angstrom": 5.72, "interaction_energy_ev": -0.019}
{"distance_angstrom": 6.72, "interaction_energy_ev": -0.008}
{"distance_angstrom": 8.72, "interaction_energy_ev": -0.002}

CS (methanethiol) and C1=CCC=C1 (cyclopentadiene), S···C

{"distance_angstrom": 3.48, "interaction_energy_ev": -0.053}
{"distance_angstrom": 3.68, "interaction_energy_ev": -0.119}
{"distance_angstrom": 3.88, "interaction_energy_ev": -0.134}
{"distance_angstrom": 4.08, "interaction_energy_ev": -0.126}
{"distance_angstrom": 4.28, "interaction_energy_ev": -0.109}
{"distance_angstrom": 4.58, "interaction_energy_ev": -0.083}
{"distance_angstrom": 4.88, "interaction_energy_ev": -0.060}
{"distance_angstrom": 5.38, "interaction_energy_ev": -0.035}
{"distance_angstrom": 5.88, "interaction_energy_ev": -0.021}
{"distance_angstrom": 6.88, "interaction_energy_ev": -0.009}
{"distance_angstrom": 7.88, "interaction_energy_ev": -0.004}
{"distance_angstrom": 9.88, "interaction_energy_ev": -0.001}